**Electron affinities of radicals (calculated, gas phase, 298.15 K, machine-learned potential, ±0.4 kcal/mol)**

radical,anion,electron affinity (kcal/mol)
CC([S])=S,CC(=S)[S-],62.1